Calculated reaction thermochemistry (isolated molecules, 298.15 K, from a machine-learned potential, ±3 kJ/mol)

{"reaction": "C=CC1CCN(N(C)C)CC1 + Cl (hydrogen chloride) = CN(C)N1CCC(CCCl)CC1", "heat_of_reaction_kj_per_mol": -62.6}
{"reaction": "C=CC1CCN(N(C)C)CC1 + BrBr (bromine) = CN(C)N1CCC(C(Br)CBr)CC1", "heat_of_reaction_kj_per_mol": -124.5}
{"reaction": "CC(=O)NCC(=O)CC(F)(F)F + [H][H] (hydrogen) = CC(=O)NCC(O)CC(F)(F)F", "heat_of_reaction_kj_per_mol": -84.8}
{"reaction": "CC(=O)NCC(=O)CC(F)(F)F + CO (methanol) = COC(O)(CNC(C)=O)CC(F)(F)F", "heat_of_reaction_kj_per_mol": -44.6}
{"reaction": "COc1nc(C=O)c[nH]1 + O (water) = COc1nc(C(O)O)c[nH]1", "heat_of_reaction_kj_per_mol": -12.4}
{"reaction": "COc1nc(C=O)c[nH]1 + CN (methylamine) = CN=Cc1c[nH]c(OC)n1 + O (water)", "heat_of_reaction_kj_per_mol": -19.0}
{"reaction": "OCc1cccc(-c2ccccc2)c1F + ClCl (chlorine) = OC(Cl)c1cccc(-c2ccccc2)c1F + Cl (hydrogen chloride)", "heat_of_reaction_kj_per_mol": -135.2}
{"reaction": "OCc1cccc(-c2ccccc2)c1F + O[N+](=O)[O-] (nitric acid) = O=[N+]([O-])c1cccc(-c2cccc(CO)c2F)c1 + O (water)", "heat_of_reaction_kj_per_mol": -126.4}
{"reaction": "O=CCC(=O)CC(=O)O + NO (hydroxylamine) = O=C(O)CC(=O)CC=NO + O (water)", "heat_of_reaction_kj_per_mol": -55.8}
{"reaction": "O=CCC(=O)CC(=O)O + CN (methylamine) = CN=C(CC=O)CC(=O)O + O (water)", "heat_of_reaction_kj_per_mol": -9.1}
{"reaction": "C1CNC2CSOC2C1 + ClCl (chlorine) = ClC12CSOC1CCCN2 + Cl (hydrogen chloride)", "heat_of_reaction_kj_per_mol": -143.8}
{"reaction": "C1CNC2CSOC2C1 + ClCl (chlorine) = ClC1CCC2OSCC2N1 + Cl (hydrogen chloride)", "heat_of_reaction_kj_per_mol": -139.4}
{"reaction": "O=Cn1nnnc1NO + C#N (hydrogen cyanide) = N#CC(O)n1nnnc1NO", "heat_of_reaction_kj_per_mol": -22.5}
{"reaction": "O=Cn1nnnc1NO + CO (methanol) = COC(O)n1nnnc1NO", "heat_of_reaction_kj_per_mol": -36.5}
{"reaction": "COCS(=O)(=O)NCC1CC1 + ClCl (chlorine) = COC(Cl)S(=O)(=O)NCC1CC1 + Cl (hydrogen chloride)", "heat_of_reaction_kj_per_mol": -118.3}
{"reaction": "COCS(=O)(=O)NCC1CC1 + [H][H] (hydrogen) = COCS(=O)(=O)NCC(C)C", "heat_of_reaction_kj_per_mol": -160.6}
{"reaction": "C=C(C)C1OC1S + BrBr (bromine) = CC(Br)(CBr)C1OC1S", "heat_of_reaction_kj_per_mol": -106.5}
{"reaction": "C=C(C)C1OC1S + Cl (hydrogen chloride) = CC(C)(Cl)C1OC1S", "heat_of_reaction_kj_per_mol": -65.6}
{"reaction": "C=Cc1cnccc1CO + O[N+](=O)[O-] (nitric acid) = C=Cc1c(CO)ccnc1[N+](=O)[O-] + O (water)", "heat_of_reaction_kj_per_mol": -106.4}
{"reaction": "C=Cc1cnccc1CO + Cl (hydrogen chloride) = OCc1ccncc1CCCl", "heat_of_reaction_kj_per_mol": -55.5}
{"reaction": "CSc1ccccc1C(C)C + C (methane) = CC (ethane) + CCc1ccccc1SC", "heat_of_reaction_kj_per_mol": 13.6}
{"reaction": "CSc1ccccc1C(C)C + OO (hydrogen peroxide) = CC(C)c1ccccc1S(C)=O + O (water)", "heat_of_reaction_kj_per_mol": -215.9}
{"reaction": "COC(=O)CC(C(C)=O)C(=O)O + C (methane) = CC (ethane) + COC(=O)CC(C=O)C(=O)O", "heat_of_reaction_kj_per_mol": 44.9}
{"reaction": "COC(=O)CC(C(C)=O)C(=O)O + [H][H] (hydrogen) = COC(=O)CC(C(=O)O)C(C)O", "heat_of_reaction_kj_per_mol": -63.0}